**Enthalpies of isomers of C10H14O2, calculated (gas phase, 298.15 K, machine-learned potential, ±0.9 kJ/mol)**

isomer                          enthalpy above the lowest of these (kJ/mol)
C#C[C@@H]1CCC[C@H](OC(C)=O)C1   0
C#C[C@@H]1CCC[C@@H](OC(C)=O)C1  1